## Effects of one substituent (computed, isolated molecules, 298.15 K, machine-learned potential, ±0.6 kcal/mol)

### Bond dissociation enthalpy

{"substituent": "carbamoyl", "molecule": "NC(=O)CNc1cccc([N+](=O)[O-])c1", "product": "NC(=O)CNc1c[c]cc([N+](=O)[O-])c1 + [H]", "bond_dissociation_enthalpy_kcal_per_mol": 113.0}
{"substituent": "hydroxy", "molecule": "O=[N+]([O-])c1cccc(NCO)c1", "product": "O=[N+]([O-])c1c[c]cc(NCO)c1 + [H]", "bond_dissociation_enthalpy_kcal_per_mol": 113.0}
{"substituent": "benzyl", "molecule": "O=[N+]([O-])c1cccc(NCCc2ccccc2)c1", "product": "O=[N+]([O-])c1c[c]cc(NCCc2ccccc2)c1 + [H]", "bond_dissociation_enthalpy_kcal_per_mol": 113.1}
{"substituent": "fluoro", "molecule": "O=[N+]([O-])c1cccc(NCF)c1", "product": "O=[N+]([O-])c1c[c]cc(NCF)c1 + [H]", "bond_dissociation_enthalpy_kcal_per_mol": 113.4}
{"substituent": "cyano", "molecule": "N#CCNc1cccc([N+](=O)[O-])c1", "product": "N#CCNc1c[c]cc([N+](=O)[O-])c1 + [H]", "bond_dissociation_enthalpy_kcal_per_mol": 113.6}

{"substituent": "ethyl", "molecule": "CCc1cccc(NC(=O)CC(F)(F)F)c1", "product": "CCc1[c]ccc(NC(=O)CC(F)(F)F)c1 + [H]", "bond_dissociation_enthalpy_kcal_per_mol": 113.4}
{"substituent": "H", "molecule": "O=C(CC(F)(F)F)Nc1ccccc1", "product": "O=C(CC(F)(F)F)Nc1cc[c]cc1 + [H]", "bond_dissociation_enthalpy_kcal_per_mol": 113.5}
{"substituent": "methoxy", "molecule": "COc1cccc(NC(=O)CC(F)(F)F)c1", "product": "COc1[c]ccc(NC(=O)CC(F)(F)F)c1 + [H]", "bond_dissociation_enthalpy_kcal_per_mol": 114.1}
{"substituent": "trifluoromethyl", "molecule": "O=C(CC(F)(F)F)Nc1cccc(C(F)(F)F)c1", "product": "O=C(CC(F)(F)F)Nc1cc[c]c(C(F)(F)F)c1 + [H]", "bond_dissociation_enthalpy_kcal_per_mol": 115.0}
{"substituent": "nitro", "molecule": "O=C(CC(F)(F)F)Nc1cccc([N+](=O)[O-])c1", "product": "O=C(CC(F)(F)F)Nc1cc[c]c([N+](=O)[O-])c1 + [H]", "bond_dissociation_enthalpy_kcal_per_mol": 116.4}

### Deprotonation enthalpy

{"substituent": "nitro", "molecule": "CC(=O)NC(N)C(=O)NC[N+](=O)[O-]", "product": "CC(=O)NC(N)C(=O)N[CH-][N+](=O)[O-]", "deprotonation_enthalpy_kcal_per_mol": 344.3}
{"substituent": "formyl", "molecule": "CC(=O)NC(N)C(=O)NCC=O", "product": "CC(=O)NC(N)C(=O)N[CH-]C=O", "deprotonation_enthalpy_kcal_per_mol": 344.8}
{"substituent": "carboxy", "molecule": "CC(=O)NC(N)C(=O)NCC(=O)O", "product": "CC(=O)NC(N)C(=O)N[CH-]C(=O)O", "deprotonation_enthalpy_kcal_per_mol": 351.7}
{"substituent": "cyano", "molecule": "CC(=O)NC(N)C(=O)NCC#N", "product": "CC(=O)NC(N)C(=O)N[CH-]C#N", "deprotonation_enthalpy_kcal_per_mol": 357.7}
{"substituent": "carbamoyl", "molecule": "CC(=O)NC(N)C(=O)NCC(N)=O", "product": "CC(=O)NC(N)C(=O)N[CH-]C(N)=O", "deprotonation_enthalpy_kcal_per_mol": 358.3}